Bond dissociation enthalpies (calculated, gas phase, 298.15 K, some bonds left out, machine-learned potential, ±2 kJ/mol)

CC(C)C(C#N)COc1ccccc1

bond: radicals formed | bond dissociation enthalpy (kJ/mol)
- C-C: [CH3] + C[CH]C(C#N)COc1ccccc1 | 376
- C-C: C[CH]C + N#C[CH]COc1ccccc1 | 345
- C-C: CC(C)[CH]COc1ccccc1 + [C]#N | 504
- C-C: CC(C)[CH]C#N + [CH2]Oc1ccccc1 | 335
- C-O: [CH2]C(C#N)C(C)C + [O]c1ccccc1 | 282
- C-O: CC(C)C(C#N)C[O] + [c]1ccccc1 | 426
- C-H: [CH2]C(C)C(C#N)COc1ccccc1 + [H] | 427
- C-H: C[C](C)C(C#N)COc1ccccc1 + [H] | 409
- C-H: CC(C)[C](C#N)COc1ccccc1 + [H] | 381
- C-H: CC(C)C(C#N)[CH]Oc1ccccc1 + [H] | 404
- C-H: CC(C)C(C#N)COc1[c]cccc1 + [H] | 472
- C-H: CC(C)C(C#N)COc1c[c]ccc1 + [H] | 472
- C-H: CC(C)C(C#N)COc1cc[c]cc1 + [H] | 476

O=C(NC1CCCC(Sc2cc[nH]n2)C1)C1CCOCC1

- C-N: O=[C]C1CCOCC1 + [NH]C1CCCC(Sc2cc[nH]n2)C1 | 402
- C-N: [NH]C(=O)C1CCOCC1 + [CH]1CCCC(Sc2cc[nH]n2)C1 | 399
- C-S: O=C(NC1C[CH]CCC1)C1CCOCC1 + [S]c1cc[nH]n1 | 281
- C-S: O=C(NC1CCCC([S])C1)C1CCOCC1 + [c]1cc[nH]n1 | 383
- C-C: O=[C]NC1CCCC(Sc2cc[nH]n2)C1 + [CH]1CCOCC1 | 355
- N-H: O=C([N]C1CCCC(Sc2cc[nH]n2)C1)C1CCOCC1 + [H] | 443
- C-H: O=C(N[C]1CCCC(Sc2cc[nH]n2)C1)C1CCOCC1 + [H] | 392
- C-H: O=C(NC1[CH]CCC(Sc2cc[nH]n2)C1)C1CCOCC1 + [H] | 413
- C-H: O=C(NC1C[CH]CC(Sc2cc[nH]n2)C1)C1CCOCC1 + [H] | 414
- C-H: O=C(NC1CC[CH]C(Sc2cc[nH]n2)C1)C1CCOCC1 + [H] | 408
- C-H: O=C(NC1CCC[C](Sc2cc[nH]n2)C1)C1CCOCC1 + [H] | 382
- C-H: O=C(NC1CCCC(Sc2[c]c[nH]n2)C1)C1CCOCC1 + [H] | 508
- C-H: O=C(NC1CCCC(Sc2c[c][nH]n2)C1)C1CCOCC1 + [H] | 499
- N-H: O=C(NC1CCCC(SC2=N[N]C=C2)C1)C1CCOCC1 + [H] | 405
- C-H: O=C(NC1CCCC(Sc2cc[nH]n2)C1)[C]1CCOCC1 + [H] | 382
- C-H: O=C(NC1CCCC(Sc2cc[nH]n2)C1)C1[CH]COCC1 + [H] | 419
- C-H: O=C(NC1CCCC(Sc2cc[nH]n2)C1)C1C[CH]OCC1 + [H] | 409

N#Cc1cccc(CN)c1

- C-C: [C]#N + NCc1c[c]ccc1 | 561
- C-C: N#Cc1c[c]ccc1 + [CH2]N | 403
- C-N: [CH2]c1cccc(C#N)c1 + [NH2] | 309
- C-H: N#Cc1[c]ccc(CN)c1 + [H] | 480
- C-H: N#Cc1c[c]cc(CN)c1 + [H] | 473
- C-H: N#Cc1cc[c]c(CN)c1 + [H] | 472
- C-H: N#Cc1cccc([CH]N)c1 + [H] | 334
- N-H: N#Cc1cccc(C[NH])c1 + [H] | 419
- C-H: N#Cc1[c]c(CN)ccc1 + [H] | 478

C#Cc1cnc(OC)cn1

- C-C: [C]#C + COc1cn[c]cn1 | 567
- C-O: C#Cc1cn[c]cn1 + C[O] | 439
- C-O: C#Cc1cnc([O])cn1 + [CH3] | 297
- C-H: [C]#Cc1cnc(OC)cn1 + [H] | 549
- C-H: C#Cc1[c]nc(OC)cn1 + [H] | 455
- C-H: C#Cc1cnc(O[CH2])cn1 + [H] | 413
- C-H: C#Cc1cnc(OC)[c]n1 + [H] | 450